Reaction energies, computed (gas phase, 298.15 K, from a machine-learned potential, ±3 kJ/mol):

{"reaction": "NC(=O)CO[SiH2]C=O + chlorine, ClCl → NC(=O)C(Cl)O[SiH2]C=O + hydrogen chloride, Cl", "delta_h_kj_per_mol": -125.9}
{"reaction": "NC(=O)CO[SiH2]C=O + hydrogen cyanide, C#N → N#CC(O)[SiH2]OCC(N)=O", "delta_h_kj_per_mol": -92.9}